## Calculated tautomeric equilibria (isolated molecules, 298.15 K, machine-learned potential, ±0.6 kcal/mol)

| tautomer A | tautomer B | ΔH (A to B) (kcal/mol) | ΔG (A to B) (kcal/mol) |
| --- | --- | --- | --- |
| COC(O)=c1cc2c(o1)=CC(=NC(C)=O)C=C2 | COC(=O)c1cc2ccc(NC(C)=O)cc2o1 | -48.7 | -48.6 |
| C=C(O)N=C1C=c2oc(C(=O)OC)cc2=CC1 | COC(=O)c1cc2ccc(NC(C)=O)cc2o1 | -52.9 | -53.7 |
| C=C(O)N=C1C=CC2=CC(C(=O)OC)OC2=C1 | COC(=O)c1cc2ccc(NC(C)=O)cc2o1 | -49.4 | -50.3 |
| COC(=O)c1cc2ccc(N=C(C)O)cc2o1 | COC(=O)c1cc2ccc(NC(C)=O)cc2o1 | -10.1 | -10.6 |
| COC(=O)C1C=C2C=CC(=O)C=C2O1 | COC(=O)c1cc2ccc(O)cc2o1 | -20.1 | -19.9 |
| COC(=O)c1cc2c(o1)CC(=O)C=C2 | COC(=O)c1cc2ccc(O)cc2o1 | -13.3 | -12.7 |
| COC(=O)c1cc2c(o1)=CC(=O)CC=2 | COC(=O)c1cc2ccc(O)cc2o1 | -21.2 | -20.4 |
| COC(O)=c1cc2c(o1)=CC(=O)C=C2 | COC(=O)c1cc2ccc(O)cc2o1 | -35.5 | -35.1 |
| COC(O)=c1cc2c(o1)=CC(=S)C=C2 | COC(=O)c1cc2ccc(S)cc2o1 | -37.8 | -38.3 |
| COC(=O)c1cc2c(o1)=CC(=S)CC=2 | COC(=O)c1cc2ccc(S)cc2o1 | -28.3 | -28.3 |
| COC(=O)c1cc2c(o1)CC(=S)C=C2 | COC(=O)c1cc2ccc(S)cc2o1 | -20.6 | -20.8 |
| COC(=O)C1C=C2C=CC(=S)C=C2O1 | COC(=O)c1cc2ccc(S)cc2o1 | -23.7 | -24.4 |
| C=C(O)c1cc2ccc(C(=O)OC)cc2o1 | COC(=O)c1ccc2cc(C(C)=O)oc2c1 | -10.6 | -11.1 |
| COC(O)=c1ccc2c(c1)OC(=N)C=2 | COC(=O)c1ccc2cc(N)oc2c1 | -38.0 | -37.6 |
| COC(=O)C1C=CC2=CC(=N)OC2=C1 | COC(=O)c1ccc2cc(N)oc2c1 | -26.5 | -26.3 |
| COC(=O)c1ccc2c(c1)OC(=N)C2 | COC(=O)c1ccc2cc(N)oc2c1 | -1.9 | -1.8 |
| C=C(O)Nc1cc2ccc(C(=O)OC)cc2o1 | COC(=O)c1ccc2cc(NC(C)=O)oc2c1 | -23.5 | -24.0 |
| COC(=O)c1ccc2c(c1)OC(=NC(C)=O)C2 | COC(=O)c1ccc2cc(NC(C)=O)oc2c1 | -8.5 | -8.9 |
| COC(=O)C1C=CC2=CC(=NC(C)=O)OC2=C1 | COC(=O)c1ccc2cc(NC(C)=O)oc2c1 | -32.8 | -32.8 |
| C=C(O)N=C1C=c2ccc(=C(O)OC)cc2O1 | COC(=O)c1ccc2cc(NC(C)=O)oc2c1 | -60.2 | -60.6 |
| COC(=O)c1ccc2c(c1)OC(=O)C2 | COC(=O)c1ccc2cc(O)oc2c1 | 12.4 | 12.5 |
| COC(=O)C1C=CC2=CC(=O)OC2=C1 | COC(=O)c1ccc2cc(O)oc2c1 | -12.4 | -12.2 |
| COC(O)=c1ccc2c(c1)OC(=O)C=2 | COC(=O)c1ccc2cc(O)oc2c1 | -22.4 | -22.1 |
| COC(=O)c1ccc2c(c1)OC(=S)C2 | COC(=O)c1ccc2cc(S)oc2c1 | -0.9 | -1.4 |
| COC(O)=c1ccc2c(c1)OC(=S)C=2 | COC(=O)c1ccc2cc(S)oc2c1 | -31.9 | -32.1 |
| COC(=O)C1C=CC2=CC(=S)OC2=C1 | COC(=O)c1ccc2cc(S)oc2c1 | -22.8 | -23.1 |